# Enthalpies of isomers (calculated, isolated molecules, 298.15 K)

## C8H12O4 (±2 kJ/mol)

| isomer | relative enthalpy (kJ/mol) |
| --- | --- |
| COCOCOCc1ccco1 | 0.0 |
| CC#CCOCOCC(=O)OC | 49.4 |

## C4H9FN2 (±0.7 kJ/mol)

| isomer | relative enthalpy (kJ/mol) |
| --- | --- |
| NCC/N=C/CF | 0.0 |
| NCC/N=C\CF | 11.5 |

## C15H16O2S (±1.2 kJ/mol)

| isomer | relative enthalpy (kJ/mol) |
| --- | --- |
| COc1ccc([C@@H](c2ccccc2)[S@](C)=O)cc1 | 0.0 |
| COc1ccc([C@@H](c2ccccc2)[S@@](C)=O)cc1 | 0.5 |